Conformers, computed (gas phase, atoms numbered as in the SMILES, hydrogens last, ±0.4 kJ/mol)

CC(C)COc1cccc(Cl)c1:

conformer	shape	ΔE (kJ/mol)
1	C1-C2-C4-O5 175°; C2-C4-O5-C6 179°; C4-O5-C6-C7 -179°	0.0
2	C1-C2-C4-O5 -175°; C2-C4-O5-C6 -179°; C4-O5-C6-C7 0°	0.7
3	C1-C2-C4-O5 -63°; C2-C4-O5-C6 180°; C4-O5-C6-C7 180°	1.3
4	C1-C2-C4-O5 -178°; C2-C4-O5-C6 80°; C4-O5-C6-C7 -180°	3.7

CO[C@H](Br)CCS(C)(=O)=O:

conformer	shape	ΔE (kJ/mol)
1	C1-O2-C3-Br4 -77°; O2-C3-C5-C6 -56°; C3-C5-C6-S7 -67°; C5-C6-S7-C8 -174°	0.0
2	C1-O2-C3-Br4 -72°; O2-C3-C5-C6 -177°; C3-C5-C6-S7 77°; C5-C6-S7-C8 -179°	1.6
3	C1-O2-C3-Br4 -74°; O2-C3-C5-C6 -59°; C3-C5-C6-S7 -72°; C5-C6-S7-C8 -67°	2.2
4	C1-O2-C3-Br4 -70°; O2-C3-C5-C6 52°; C3-C5-C6-S7 175°; C5-C6-S7-C8 -74°	3.0

OB(O)N1CS[C@H]2CCC[C@H]2[C@@H]1SCNc1ccccc1:

conformer	shape	ΔE (kJ/mol)
1	H22-O1-B2-O3 -2°; O1-B2-O3-H23 171°; O1-B2-N4-C5 175°; C11-C12-S13-C14 165°; C12-S13-C14-N15 -73°; B2 on N4 equatorial; C8 on C7 equatorial; C10 on C11 axial; S13 on C12 axial	0.0
2	H22-O1-B2-O3 0°; O1-B2-O3-H23 173°; O1-B2-N4-C5 177°; C11-C12-S13-C14 166°; C12-S13-C14-N15 -71°; B2 on N4 equatorial; C8 on C7 equatorial; C10 on C11 axial; S13 on C12 axial	0.1
3	H22-O1-B2-O3 1°; O1-B2-O3-H23 -1°; O1-B2-N4-C5 1°; C11-C12-S13-C14 176°; C12-S13-C14-N15 -166°; B2 on N4 equatorial; C8 on C7 equatorial; C10 on C11 axial; S13 on C12 axial	5.2
4	H22-O1-B2-O3 10°; O1-B2-O3-H23 22°; O1-B2-N4-C5 16°; C11-C12-S13-C14 177°; C12-S13-C14-N15 -70°	17.7
5	H22-O1-B2-O3 -3°; O1-B2-O3-H23 -4°; O1-B2-N4-C5 157°; C11-C12-S13-C14 171°; C12-S13-C14-N15 -178°; B2 on N4 axial; C8 on C7 axial; C10 on C11 equatorial; S13 on C12 equatorial	40.7

OB(O)N1CS[C@H]2CCC[C@@H]2[C@H]1SCNc1ccccc1:

conformer	shape	ΔE (kJ/mol)
1	H22-O1-B2-O3 5°; O1-B2-O3-H23 -161°; O1-B2-N4-C5 -176°; C11-C12-S13-C14 -169°; C12-S13-C14-N15 52°; hydrogen bond N15-H···O1 2.06 Å	0.0
2	H22-O1-B2-O3 1°; O1-B2-O3-H23 178°; O1-B2-N4-C5 17°; C11-C12-S13-C14 -179°; C12-S13-C14-N15 41°; B2 on N4 axial; C8 on C7 equatorial; C10 on C11 equatorial; S13 on C12 equatorial	0.1
3	H22-O1-B2-O3 -27°; O1-B2-O3-H23 -5°; O1-B2-N4-C5 158°; C11-C12-S13-C14 172°; C12-S13-C14-N15 74°	18.2
4	H22-O1-B2-O3 5°; O1-B2-O3-H23 -162°; O1-B2-N4-C5 -177°; C11-C12-S13-C14 -173°; C12-S13-C14-N15 153°	20.9
5	H22-O1-B2-O3 0°; O1-B2-O3-H23 4°; O1-B2-N4-C5 -168°; C11-C12-S13-C14 -177°; C12-S13-C14-N15 67°; B2 on N4 axial; C8 on C7 equatorial; C10 on C11 equatorial; S13 on C12 equatorial	35.2

Nc1cc(OC(F)F)ncn1:

conformer	shape	ΔE (kJ/mol)
1	H12-N1-C2-C3 -168°; C3-C4-O5-C6 177°; C4-O5-C6-F7 -83°	0.0
2	H12-N1-C2-C3 -167°; C3-C4-O5-C6 0°; C4-O5-C6-F7 -60°	15.3
3	H12-N1-C2-C3 -167°; C3-C4-O5-C6 179°; C4-O5-C6-F7 -60°	15.6

N#C[C@H](C[N+](=O)[O-])Oc1ccccc1:

conformer	shape	ΔE (kJ/mol)
1	C2-C3-C4-N5 173°; C3-C4-N5-O6 -44°; C2-C3-O8-C9 -78°; C3-O8-C9-C10 -171°	0.0
2	C2-C3-C4-N5 63°; C3-C4-N5-O6 -155°; C2-C3-O8-C9 -73°; C3-O8-C9-C10 2°	6.4
3	C2-C3-C4-N5 170°; C3-C4-N5-O6 -51°; C2-C3-O8-C9 58°; C3-O8-C9-C10 -85°	6.9
4	C2-C3-C4-N5 78°; C3-C4-N5-O6 -133°; C2-C3-O8-C9 -160°; C3-O8-C9-C10 2°	11.1